Bond dissociation enthalpies (computed, isolated molecules, 298.15 K, some bonds left out, ±0.6 kcal/mol)

O=C(O)N1CCCC2CCCCC21B(O)O

bond,radicals formed,bond dissociation enthalpy (kcal/mol)
C-H,O=C(O)N1[CH]CCC2CCCCC21B(O)O + [H],93.2
C-H,O=C(O)N1CCCC2CCC[CH]C21B(O)O + [H],96.3
C-H,O=C(O)N1CCC[C]2CCCCC21B(O)O + [H],96.3
C-N,O=[C]O + OB(O)C12CCCCC1CCC[N]2,96.8
C-H,O=C(O)N1CCCC2CC[CH]CC21B(O)O + [H],97.3
C-B,O=C(O)N1CCCC2CCCC[C]21 + O[B]O,97.5
C-H,O=C(O)N1CC[CH]C2CCCCC21B(O)O + [H],98.5
C-H,O=C(O)N1CCCC2C[CH]CCC21B(O)O + [H],98.7
C-H,O=C(O)N1CCCC2[CH]CCCC21B(O)O + [H],99.5
C-H,O=C(O)N1C[CH]CC2CCCCC21B(O)O + [H],100.3
C-O,O=[C]N1CCCC2CCCCC21B(O)O + [OH],109.2
O-H,[O]B(O)C12CCCCC1CCCN2C(=O)O + [H],116.1

CC(C)c1ccccc1C1CC1

bond,radicals formed,bond dissociation enthalpy (kcal/mol)
C-C,[CH3] + C[CH]c1ccccc1C1CC1,75.7
C-H,C[C](C)c1ccccc1C1CC1 + [H],90.3
C-H,CC(C)c1ccccc1[C]1CC1 + [H],96.5
C-C,C[CH]C + [c]1ccccc1C1CC1,98.4
C-H,[CH2]C(C)c1ccccc1C1CC1 + [H],102.1
C-H,CC(C)c1ccccc1C1[CH]C1 + [H],108.7
C-C,CC(C)c1[c]cccc1 + [CH]1CC1,110.1
C-H,CC(C)c1[c]cccc1C1CC1 + [H],111.3
C-H,CC(C)c1ccc[c]c1C1CC1 + [H],111.9
C-H,CC(C)c1c[c]ccc1C1CC1 + [H],112.5
C-H,CC(C)c1cc[c]cc1C1CC1 + [H],112.7

C#CCOC(=O)C(O)[N+](=O)[O-]

bond,radicals formed,bond dissociation enthalpy (kcal/mol)
C-N,C#CCOC(=O)[CH]O + O=[N+][O-],43.0
C-C,C#CCO[C]=O + O=[N+]([O-])[CH]O,76.3
C-O,C#C[CH2] + [O]C(=O)C(O)[N+](=O)[O-],79.1
C-H,C#C[CH]OC(=O)C(O)[N+](=O)[O-] + [H],88.9
C-H,C#CCOC(=O)[C](O)[N+](=O)[O-] + [H],90.9
C-O,C#CCOC(=O)[CH][N+](=O)[O-] + [OH],97.0
C-O,C#CC[O] + O=[C]C(O)[N+](=O)[O-],101.8
O-H,C#CCOC(=O)C([O])[N+](=O)[O-] + [H],111.3
C-C,[C]#C + [CH2]OC(=O)C(O)[N+](=O)[O-],121.7
C-H,[C]#CCOC(=O)C(O)[N+](=O)[O-] + [H],134.2

FC1CC2c3ocnc3CC2CS1

bond,radicals formed,bond dissociation enthalpy (kcal/mol)
C-H,FC1C[C]2c3ocnc3CC2CS1 + [H],81.9
C-H,FC1CC2c3ocnc3[CH]C2CS1 + [H],89.8
C-H,FC1CC2c3ocnc3CC2[CH]S1 + [H],93.1
C-H,FC1CC2[C](CS1)Cc1ncoc12 + [H],93.8
C-H,F[C]1CC2c3ocnc3CC2CS1 + [H],95.8
C-H,FC1[CH]C2c3ocnc3CC2CS1 + [H],99.4
C-F,[F] + [CH]1CC2c3ocnc3CC2CS1,106.1
C-H,FC1CC2c3o[c]nc3CC2CS1 + [H],118.8